## Vibrations, calculated (isolated molecules, harmonic)

### CO[C@@H]1OCC[C@H]1N[C@H](NO)N1CCCCC1, C11H23N3O3

Harmonic vibrations (cm^-1): 22, 42, 46, 74, 88, 91, 120, 137, 161, 190, 201, 218, 234, 273, 292, 321, 344, 387, 411, 428, 461, 497, 522, 562, 604, 630, 664, 706, 747, 804, 825, 848, 864, 873, 895, 919, 933, 938, 950, 977, 981, 1009, 1015, 1031, 1052, 1061, 1080, 1086, 1101, 1134, 1138, 1153, 1158, 1162, 1179, 1187, 1193, 1205, 1225, 1234, 1237, 1257, 1296, 1304, 1312, 1323, 1343, 1350, 1361, 1363, 1366, 1382, 1391, 1392, 1397, 1409, 1423, 1424, 1435, 1478, 1481, 1483, 1488, 1489, 1498, 1498, 1501, 1510, 1516, 1523, 1535, 2939, 2970, 3014, 3024, 3036, 3038, 3038, 3055, 3059, 3061, 3074, 3076, 3082, 3084, 3088, 3093, 3093, 3098, 3132, 3150, 3433, 3520, 3615
Zero-point energy: 940 kJ/mol
Entropy at 298.15 K (vibrations below 60 cm^-1 counted as 60): 557.0 J/(mol K)
Rotational constants (GHz): 0.749, 0.250, 0.237

### C#C[C@@H]1NCCCCC[C@@H]1Cl, C9H14ClN

Harmonic vibrations (cm^-1): 71, 103, 124, 171, 181, 214, 266, 283, 318, 330, 371, 447, 482, 520, 536, 638, 647, 664, 680, 719, 755, 828, 876, 904, 928, 955, 999, 1029, 1043, 1055, 1107, 1140, 1148, 1182, 1199, 1249, 1258, 1275, 1286, 1311, 1321, 1352, 1363, 1380, 1387, 1390, 1400, 1409, 1478, 1488, 1495, 1504, 1507, 1517, 2170, 2965, 3012, 3027, 3028, 3055, 3060, 3066, 3072, 3075, 3078, 3085, 3118, 3462, 3564
Zero-point energy: 569 kJ/mol
Entropy at 298.15 K (vibrations below 60 cm^-1 counted as 60): 428.9 J/(mol K)
Rotational constants (GHz): 1.279, 0.793, 0.567

### C#C[C@@H]1NCCCCC[C@H]1Cl, C9H14ClN

Harmonic vibrations (cm^-1): 55, 110, 124, 173, 210, 242, 257, 284, 331, 371, 382, 432, 476, 499, 542, 587, 652, 665, 718, 744, 769, 784, 851, 897, 941, 969, 985, 1032, 1060, 1073, 1114, 1138, 1164, 1166, 1203, 1226, 1245, 1276, 1289, 1313, 1332, 1360, 1370, 1378, 1395, 1400, 1408, 1420, 1475, 1489, 1495, 1497, 1507, 1517, 2174, 2952, 3030, 3032, 3034, 3047, 3053, 3071, 3078, 3079, 3084, 3098, 3100, 3462, 3571
Zero-point energy: 570 kJ/mol
Entropy at 298.15 K (vibrations below 60 cm^-1 counted as 60): 427.0 J/(mol K)
Rotational constants (GHz): 1.180, 0.873, 0.570

### CN[C@@]1(C)CSCC[C@@H](CN)[C@]1(CO)CC[C@@H]1CN[C@H]2C[C@@H]12, C17H33N3OS

Harmonic vibrations (cm^-1): 20, 46, 61, 74, 84, 100, 103, 122, 141, 148, 178, 194, 219, 230, 244, 247, 254, 267, 273, 280, 292, 314, 334, 343, 349, 359, 374, 382, 391, 408, 415, 475, 496, 498, 576, 607, 614, 630, 636, 680, 695, 737, 764, 771, 793, 807, 816, 819, 820, 852, 854, 864, 878, 901, 905, 934, 946, 952, 965, 967, 1010, 1014, 1024, 1030, 1041, 1044, 1047, 1053, 1063, 1080, 1085, 1102, 1112, 1116, 1133, 1138, 1141, 1152, 1155, 1166, 1177, 1182, 1197, 1212, 1223, 1226, 1232, 1240, 1256, 1262, 1288, 1293, 1312, 1316, 1320, 1332, 1336, 1352, 1363, 1376, 1382, 1384, 1390, 1401, 1410, 1416, 1422, 1434, 1441, 1446, 1448, 1464, 1483, 1489, 1493, 1495, 1500, 1506, 1507, 1511, 1519, 1531, 1532, 1535, 1548, 1656, 2994, 3002, 3011, 3021, 3039, 3045, 3051, 3057, 3058, 3059, 3060, 3063, 3066, 3070, 3092, 3094, 3099, 3108, 3111, 3115, 3120, 3126, 3130, 3133, 3172, 3175, 3186, 3226, 3490, 3521, 3524, 3578, 3758
Zero-point energy: 1312 kJ/mol
Entropy at 298.15 K (vibrations below 60 cm^-1 counted as 60): 651.3 J/(mol K)
Rotational constants (GHz): 0.392, 0.177, 0.165

### C/N=C(\CC(C)(C)C)OC(C)=O, C9H17NO2

Harmonic vibrations (cm^-1): 38, 49, 63, 90, 103, 130, 139, 186, 240, 250, 283, 289, 302, 305, 353, 363, 392, 416, 434, 480, 554, 587, 612, 725, 782, 825, 909, 938, 940, 954, 958, 964, 1018, 1055, 1057, 1071, 1091, 1131, 1148, 1164, 1228, 1246, 1280, 1282, 1323, 1352, 1404, 1407, 1410, 1433, 1445, 1481, 1483, 1486, 1487, 1491, 1494, 1500, 1510, 1514, 1521, 1526, 1764, 1808, 3024, 3026, 3030, 3033, 3062, 3066, 3099, 3100, 3103, 3105, 3107, 3108, 3112, 3121, 3122, 3141, 3182
Zero-point energy: 663 kJ/mol
Entropy at 298.15 K (vibrations below 60 cm^-1 counted as 60): 500.2 J/(mol K)
Rotational constants (GHz): 1.197, 0.673, 0.523

### CC(=O)O[C@@H](O)Cc1ccc(F)cc1, C10H11FO3

Harmonic vibrations (cm^-1): 27, 42, 52, 69, 110, 124, 166, 200, 293, 321, 347, 395, 422, 427, 458, 506, 536, 559, 574, 621, 646, 695, 728, 789, 830, 837, 849, 868, 953, 962, 976, 1003, 1036, 1041, 1058, 1075, 1114, 1147, 1178, 1201, 1234, 1265, 1284, 1300, 1320, 1339, 1363, 1398, 1423, 1449, 1471, 1480, 1486, 1487, 1555, 1644, 1661, 1780, 3058, 3065, 3068, 3122, 3141, 3176, 3183, 3188, 3215, 3216, 3780
Zero-point energy: 517 kJ/mol
Entropy at 298.15 K (vibrations below 60 cm^-1 counted as 60): 483.7 J/(mol K)
Rotational constants (GHz): 1.263, 0.352, 0.310